Computed geometry (isolated molecules, Å, at the energy minimum)

**CC(=O)n1nc([C@H](C)c2ccccc2)cc1CP(C)C, C16H21N2OP**

41
C16H21N2OP
C -3.51 -0.49 2.26
C -2.17 -1.15 2.43
O -1.99 -2.19 3.02
N -1.09 -0.47 1.83
N -1.33 0.71 1.18
C -0.15 1.13 0.78
C 0.01 2.39 -0.03
C -1.30 3.13 -0.23
C 0.67 2.06 -1.35
C 1.79 2.77 -1.79
C 2.37 2.49 -3.02
C 1.85 1.49 -3.83
C 0.73 0.77 -3.40
C 0.15 1.06 -2.17
C 0.87 0.23 1.17
C 0.26 -0.79 1.84
C 0.84 -2.03 2.39
P 0.99 -3.47 1.20
C -0.63 -3.41 0.34
C 2.02 -2.70 -0.11
H -3.74 -0.38 1.21
H -4.24 -1.12 2.76
H -3.49 0.51 2.69
H 0.70 3.04 0.53
H -2.01 2.51 -0.78
H -1.13 4.04 -0.79
H -1.76 3.38 0.73
H 2.20 3.56 -1.16
H 3.24 3.05 -3.34
H 2.30 1.27 -4.78
H 0.32 -0.01 -4.02
H -0.71 0.49 -1.83
H 1.93 0.32 0.97
H 1.87 -1.82 2.71
H 0.29 -2.39 3.26
H -0.86 -2.43 -0.06
H -0.59 -4.13 -0.48
H -1.42 -3.72 1.02
H 1.61 -1.76 -0.48
H 3.03 -2.52 0.27
H 2.10 -3.41 -0.93

Rotational constants (GHz): 0.456, 0.219, 0.170

**COC(=O)N(O)[C@H](C(N)=O)C(=O)[C@H]1CC[C@@H](Br)[C@H]1CCO, C12H19BrN2O6**

40
C12H19BrN2O6
C -4.98 -1.74 -0.77
O -3.68 -2.27 -0.49
C -2.71 -1.71 -1.21
O -2.86 -0.84 -2.03
N -1.47 -2.29 -0.95
O -1.34 -2.99 0.25
C -0.33 -1.43 -1.22
C 0.97 -2.23 -1.28
N 0.84 -3.48 -1.79
O 2.03 -1.73 -0.96
C -0.23 -0.29 -0.20
O -0.91 -0.35 0.81
C 0.62 0.89 -0.56
C -0.30 2.10 -0.89
C 0.49 3.31 -0.39
C 1.11 2.81 0.90
Br -0.23 2.85 2.33
C 1.59 1.40 0.55
C 1.89 0.46 1.70
C 2.91 1.03 2.66
O 4.07 1.38 1.92
H -5.65 -2.27 -0.10
H -5.24 -1.91 -1.81
H -5.00 -0.67 -0.56
H -1.38 -2.29 0.93
H -0.49 -0.99 -2.20
H 1.65 -4.07 -1.75
H -0.07 -3.90 -1.82
H 1.20 0.63 -1.43
H -0.55 2.15 -1.95
H -1.23 2.02 -0.32
H -0.12 4.20 -0.26
H 1.30 3.54 -1.09
H 1.91 3.44 1.28
H 2.55 1.57 0.04
H 2.26 -0.48 1.29
H 0.97 0.24 2.26
H 3.15 0.29 3.42
H 2.50 1.91 3.17
H 4.74 1.68 2.54

Rotational constants (GHz): 0.354, 0.166, 0.133

**COC(=O)N(O)[C@H](C(N)=O)C(=O)[C@@H]1CC[C@H](Br)[C@H]1CCO, C12H19BrN2O6**

40
C12H19BrN2O6
C -3.42 3.69 2.68
O -2.40 2.68 2.73
C -2.16 2.13 1.54
O -2.73 2.40 0.51
N -1.12 1.22 1.60
O -0.84 0.70 2.87
C -1.01 0.26 0.52
C -2.02 -0.90 0.54
N -2.60 -1.15 1.73
O -2.26 -1.52 -0.48
C 0.42 -0.27 0.45
O 1.23 0.02 1.30
C 0.76 -1.21 -0.69
C 1.08 -2.62 -0.12
C 2.59 -2.77 -0.25
C 2.86 -2.03 -1.54
Br 4.74 -1.68 -1.87
C 2.05 -0.74 -1.41
C 1.82 -0.01 -2.72
C 0.76 1.08 -2.63
O 0.89 1.87 -1.45
H -4.36 3.27 2.33
H -3.12 4.50 2.03
H -3.52 4.04 3.70
H 0.13 0.64 2.83
H -1.20 0.81 -0.40
H -2.25 -0.72 2.57
H -3.24 -1.92 1.78
H -0.09 -1.27 -1.37
H 0.56 -3.37 -0.72
H 0.74 -2.74 0.91
H 2.93 -3.81 -0.28
H 3.10 -2.26 0.56
H 2.53 -2.61 -2.41
H 2.59 -0.09 -0.72
H 1.50 -0.72 -3.49
H 2.77 0.41 -3.06
H 0.78 1.71 -3.52
H -0.23 0.64 -2.56
H 1.73 2.34 -1.49

Rotational constants (GHz): 0.531, 0.116, 0.110